# Geometry and vibrations (computed, gas phase, Å, at the energy minimum)

## c1ccc2nnc(SCc3nc[nH]n3)cc2c1, C11H9N5S

Harmonic vibrations (cm^-1): 17, 29, 39, 86, 128, 164, 182, 227, 274, 329, 370, 383, 414, 444, 472, 518, 525, 539, 601, 666, 678, 678, 680, 763, 770, 784, 788, 803, 872, 875, 882, 893, 912, 983, 984, 995, 1000, 1005, 1027, 1055, 1101, 1124, 1154, 1160, 1194, 1202, 1263, 1271, 1286, 1297, 1314, 1366, 1386, 1430, 1449, 1466, 1484, 1498, 1516, 1559, 1583, 1618, 1665, 3089, 3155, 3181, 3190, 3193, 3203, 3214, 3270, 3682
Zero-point energy: 120.7 kcal/mol
Entropy at 298.15 K (vibrations below 60 cm^-1 counted as 60): 487.1 J/(mol K)
Rotational constants (GHz): 0.944, 0.235, 0.219

26
C11H9N5S
C 3.515 -2.304 -0.423
C 3.925 -1.634 0.758
C 3.011 -0.978 1.536
C 1.646 -0.969 1.157
N 0.777 -0.294 1.961
N -0.487 -0.264 1.667
C -0.946 -0.880 0.543
S -2.684 -0.826 0.260
C -3.045 0.869 0.795
C -2.695 1.877 -0.237
N -1.420 2.083 -0.682
C -1.574 3.040 -1.572
N -2.868 3.388 -1.657
N -3.609 2.646 -0.803
C -0.132 -1.569 -0.323
C 1.233 -1.640 -0.015
C 2.201 -2.309 -0.806
H 4.254 -2.814 -1.025
H 4.968 -1.647 1.039
H 3.291 -0.456 2.440
H -2.495 1.039 1.718
H -4.113 0.904 0.992
H -0.799 3.498 -2.160
H -3.306 4.080 -2.236
H -0.532 -2.022 -1.220
H 1.886 -2.818 -1.707

## c1ccc2nnncc2c1, C7H5N3

Harmonic vibrations (cm^-1): 158, 169, 366, 377, 449, 476, 521, 531, 648, 666, 769, 795, 815, 826, 882, 889, 958, 990, 995, 1014, 1030, 1152, 1160, 1210, 1256, 1291, 1304, 1376, 1419, 1468, 1516, 1583, 1630, 1664, 3164, 3186, 3196, 3208, 3218
Zero-point energy: 69.1 kcal/mol
Entropy at 298.15 K (vibrations below 60 cm^-1 counted as 60): 342.5 J/(mol K)
Rotational constants (GHz): 3.301, 1.281, 0.923

15
C7H5N3
C -0.943 1.100 1.331
C -1.892 0.736 0.347
C -1.534 -0.044 -0.724
C -0.197 -0.479 -0.832
N 0.158 -1.258 -1.904
N 1.366 -1.669 -2.043
N 2.347 -1.351 -1.136
C 2.043 -0.615 -0.099
C 0.744 -0.118 0.138
C 0.361 0.681 1.235
H -1.253 1.713 2.164
H -2.911 1.081 0.445
H -2.238 -0.335 -1.489
H 2.857 -0.396 0.583
H 1.093 0.954 1.983

## c1ccc2sc(Cc3ccnc4cc[nH]c34)nc2c1, C15H11N3S

Harmonic vibrations (cm^-1): 26, 36, 54, 119, 164, 182, 200, 220, 273, 285, 317, 393, 432, 460, 492, 508, 516, 526, 561, 581, 603, 609, 623, 658, 674, 692, 720, 736, 742, 754, 773, 806, 834, 870, 875, 882, 883, 906, 948, 960, 962, 997, 1034, 1043, 1071, 1088, 1093, 1132, 1142, 1148, 1180, 1239, 1254, 1272, 1277, 1300, 1312, 1340, 1342, 1356, 1394, 1421, 1466, 1473, 1476, 1493, 1530, 1553, 1554, 1606, 1617, 1644, 1658, 3049, 3110, 3166, 3187, 3189, 3198, 3207, 3214, 3257, 3276, 3564
Zero-point energy: 144.1 kcal/mol
Entropy at 298.15 K (vibrations below 60 cm^-1 counted as 60): 495.0 J/(mol K)
Rotational constants (GHz): 0.739, 0.221, 0.187

30
C15H11N3S
C 4.311 -1.154 0.610
C 4.791 -0.219 -0.319
C 3.998 0.830 -0.751
C 2.707 0.929 -0.231
S 1.485 2.108 -0.551
C 0.433 1.290 0.568
C -0.964 1.784 0.802
C -1.979 1.079 -0.059
C -2.792 1.750 -0.960
C -3.767 1.058 -1.699
N -4.000 -0.246 -1.610
C -3.212 -0.912 -0.750
C -3.197 -2.303 -0.417
C -2.204 -2.469 0.508
N -1.612 -1.259 0.796
C -2.201 -0.294 0.023
N 0.923 0.234 1.137
C 2.218 -0.000 0.703
C 3.032 -1.054 1.126
H 4.954 -1.961 0.929
H 5.795 -0.319 -0.705
H 4.368 1.550 -1.466
H -1.194 1.613 1.855
H -1.014 2.856 0.616
H -2.690 2.819 -1.091
H -4.391 1.608 -2.393
H -3.840 -3.067 -0.815
H -1.867 -3.365 0.999
H -0.748 -1.118 1.299
H 2.655 -1.766 1.846

## c1ccc2sncc2c1, C7H5NS

Harmonic vibrations (cm^-1): 192, 206, 338, 425, 496, 500, 543, 580, 696, 730, 741, 760, 765, 863, 895, 901, 966, 998, 1033, 1090, 1149, 1183, 1236, 1273, 1333, 1367, 1440, 1491, 1519, 1604, 1645, 3186, 3194, 3195, 3205, 3212
Zero-point energy: 64.3 kcal/mol
Entropy at 298.15 K (vibrations below 60 cm^-1 counted as 60): 336.9 J/(mol K)
Rotational constants (GHz): 3.308, 1.314, 0.940

14
C7H5NS
C 0.540 1.564 0.714
C 0.575 0.601 1.740
C 0.215 -0.711 1.507
C -0.189 -1.059 0.211
S -0.702 -2.573 -0.429
N -0.956 -1.998 -1.969
C -0.676 -0.724 -2.032
C -0.228 -0.106 -0.820
C 0.143 1.223 -0.561
H 0.828 2.582 0.935
H 0.889 0.896 2.731
H 0.242 -1.444 2.300
H -0.796 -0.210 -2.976
H 0.117 1.960 -1.351

## c1ccn(CCCn2cccc2)c1, C11H14N2

Harmonic vibrations (cm^-1): 32, 36, 58, 80, 110, 209, 224, 339, 365, 404, 499, 623, 626, 627, 629, 641, 699, 701, 712, 734, 741, 818, 837, 843, 882, 884, 884, 888, 891, 971, 983, 1018, 1052, 1077, 1082, 1084, 1092, 1109, 1112, 1115, 1188, 1224, 1296, 1304, 1313, 1322, 1333, 1374, 1391, 1408, 1430, 1431, 1447, 1447, 1482, 1500, 1500, 1546, 1546, 1553, 1554, 3047, 3054, 3057, 3092, 3110, 3113, 3243, 3244, 3252, 3253, 3262, 3264, 3272, 3273
Zero-point energy: 145.6 kcal/mol
Entropy at 298.15 K (vibrations below 60 cm^-1 counted as 60): 441.4 J/(mol K)
Rotational constants (GHz): 1.715, 0.513, 0.441

27
C11H14N2
C 0.166 -2.190 -2.424
C 0.752 -3.163 -1.572
C 1.355 -2.488 -0.537
N 1.160 -1.145 -0.728
C 1.591 -0.096 0.174
C 0.942 -0.216 1.547
C -0.578 -0.142 1.486
N -1.041 1.114 0.932
C -0.799 2.354 1.463
C -1.336 3.298 0.618
C -1.925 2.601 -0.469
C -1.725 1.259 -0.245
C 0.436 -0.958 -1.874
H -0.380 -2.368 -3.333
H 0.743 -4.231 -1.706
H 1.915 -2.850 0.308
H 1.320 0.855 -0.283
H 2.677 -0.123 0.271
H 1.226 -1.161 2.012
H 1.327 0.583 2.182
H -0.963 -0.939 0.851
H -0.998 -0.276 2.484
H -0.278 2.463 2.397
H -1.314 4.362 0.772
H -2.440 3.029 -1.311
H -2.010 0.394 -0.817
H 0.178 0.035 -2.197

## c1ccn(CS[C@H]2CN[C@@H]3CCCC[C@@H]3C2)c1, C14H22N2S

Harmonic vibrations (cm^-1): 18, 28, 41, 75, 118, 140, 156, 167, 232, 269, 309, 312, 325, 354, 360, 376, 432, 435, 462, 533, 614, 621, 623, 644, 694, 700, 733, 745, 753, 791, 815, 838, 862, 868, 883, 885, 886, 898, 916, 922, 957, 965, 985, 1010, 1038, 1053, 1066, 1078, 1089, 1106, 1107, 1109, 1120, 1146, 1165, 1166, 1193, 1201, 1241, 1266, 1273, 1277, 1298, 1306, 1312, 1315, 1321, 1330, 1350, 1359, 1377, 1380, 1383, 1392, 1399, 1401, 1424, 1426, 1439, 1474, 1480, 1486, 1489, 1493, 1496, 1502, 1506, 1536, 1559, 2912, 2943, 3007, 3012, 3018, 3021, 3034, 3039, 3060, 3066, 3069, 3072, 3074, 3081, 3085, 3090, 3128, 3244, 3252, 3264, 3273, 3519
Zero-point energy: 217.2 kcal/mol
Entropy at 298.15 K (vibrations below 60 cm^-1 counted as 60): 521.1 J/(mol K)
Rotational constants (GHz): 0.710, 0.270, 0.233

39
C14H22N2S
C 1.815 -2.421 -3.174
C 1.231 -1.183 -3.557
C -0.070 -1.198 -3.120
N -0.302 -2.400 -2.498
C -1.515 -2.747 -1.809
S -1.359 -2.771 -0.002
C -0.776 -1.080 0.275
C -1.893 -0.057 0.119
N -1.351 1.270 0.373
C -0.903 1.413 1.757
C -0.484 2.853 2.026
C 0.776 3.246 1.263
C 1.914 2.283 1.579
C 1.512 0.850 1.248
C 0.252 0.436 2.008
C -0.189 -0.992 1.680
C 0.849 -3.143 -2.517
H 2.823 -2.747 -3.364
H 1.705 -0.379 -4.092
H -0.852 -0.463 -3.196
H -2.285 -2.043 -2.116
H -1.837 -3.750 -2.083
H 0.001 -0.883 -0.464
H -2.298 -0.080 -0.893
H -2.704 -0.326 0.813
H -2.052 1.972 0.174
H -1.717 1.147 2.453
H -0.306 2.962 3.099
H -1.311 3.523 1.775
H 0.574 3.222 0.190
H 1.058 4.268 1.519
H 2.164 2.354 2.642
H 2.811 2.560 1.023
H 1.337 0.771 0.173
H 2.320 0.158 1.494
H 0.480 0.480 3.079
H -0.953 -1.307 2.399
H 0.652 -1.682 1.776
H 0.882 -4.113 -2.053